# Computed enthalpies of homolysis of CC(C)CC(C)N (gas phase, 298.15 K, from a machine-learned potential, ±0.4 kcal/mol)

bond  radicals formed                          enthalpy of homolysis (kcal/mol)
C-C   [CH3] (methyl radical) + C[CH]CC(C)N     87.4
C-C   C[CH]C (isopropyl radical) + [CH2]C(C)N  87.8
C-C   [CH2]C(C)C + C[CH]N                      82.2
C-C   CC(C)C[CH]N + [CH3] (methyl radical)     82.8
C-N   C[CH]CC(C)C + [NH2] (amino radical)      85.5
C-H   [CH2]C(C)CC(C)N + [H] (hydrogen atom)    101.6
C-H   C[C](C)CC(C)N + [H] (hydrogen atom)      96.3
C-H   CC(C)[CH]C(C)N + [H] (hydrogen atom)     99.8
C-H   C[C](N)CC(C)C + [H] (hydrogen atom)      90.8
C-H   [CH2]C(N)CC(C)C + [H] (hydrogen atom)    102.0
N-H   CC(C)CC(C)[NH] + [H] (hydrogen atom)     100.4